Calculated reaction energies (gas phase, 298.15 K, machine-learned potential, ±3 kJ/mol)

reaction: reaction enthalpy (kJ/mol)
Fc1ccc(C=C(C2CCC2)C2CC2)cc1 + 1,3-butadiene (C=CC=C) → Fc1ccc(C2CC=CCC2(C2CCC2)C2CC2)cc1: -143
Fc1ccc(C=C(C2CCC2)C2CC2)cc1 + chlorine (ClCl) → Fc1ccc(C=C(C2CCC2)C2CC2)cc1Cl + hydrogen chloride (Cl): -111
Fc1ccc(C=C(C2CCC2)C2CC2)cc1 + nitric acid (O[N+](=O)[O-]) → O=[N+]([O-])c1cc(C=C(C2CCC2)C2CC2)ccc1F + water (O): -99
Fc1ccc(C=C(C2CCC2)C2CC2)cc1 + water (O) → OC(c1ccc(F)cc1)C(C1CCC1)C1CC1: -29
Fc1ccc(C=C(C2CCC2)C2CC2)cc1 + chlorine (ClCl) → Fc1ccc(C=C(C2CCC2)C2CC2)c(Cl)c1 + hydrogen chloride (Cl): -122
Fc1ccc(C=C(C2CCC2)C2CC2)cc1 + chlorine (ClCl) → Fc1ccc(C=C(C2CCC2)C2(Cl)CC2)cc1 + hydrogen chloride (Cl): -126
Fc1ccc(C=C(C2CCC2)C2CC2)cc1 + nitric acid (O[N+](=O)[O-]) → O=[N+]([O-])c1cc(F)ccc1C=C(C1CCC1)C1CC1 + water (O): -111
Fc1ccc(C=C(C2CCC2)C2CC2)cc1 + hydrogen ([H][H]) → CCCCC(=Cc1ccc(F)cc1)C1CC1: -142
N#CC=C(C1CC1)[N+](=O)[O-] + methane (C) → methylcyclopropane (CC1CC1) + N#CC=C[N+](=O)[O-]: 35
N#CC=C(C1CC1)[N+](=O)[O-] + chlorine (ClCl) → N#CC=C(C1CC1Cl)[N+](=O)[O-] + hydrogen chloride (Cl): -113
N#CC=C(C1CC1)[N+](=O)[O-] + methane (C) → C=C(C1CC1)[N+](=O)[O-] + acetonitrile (CC#N): -1
N#CC=C(C1CC1)[N+](=O)[O-] + hydrogen bromide (Br) → N#CC(Br)C(C1CC1)[N+](=O)[O-]: -47
N#CC=C(C1CC1)[N+](=O)[O-] + hydrogen bromide (Br) → N#CCC(Br)(C1CC1)[N+](=O)[O-]: -51
N#CC=C(C1CC1)[N+](=O)[O-] + water (O) → N#CC(O)C(C1CC1)[N+](=O)[O-]: -36
N#CC=C(C1CC1)[N+](=O)[O-] + chlorine (ClCl) → N#CC=C([N+](=O)[O-])C1(Cl)CC1 + hydrogen chloride (Cl): -105
N#CC=C(C1CC1)[N+](=O)[O-] + hydrogen ([H][H]) → CCCC(=CC#N)[N+](=O)[O-]: -157
N#CC=C(c1ccc(Cl)cc1)C1CC1 + nitric acid (O[N+](=O)[O-]) → N#CC=C(c1ccc(Cl)c([N+](=O)[O-])c1)C1CC1 + water (O): -95
N#CC=C(c1ccc(Cl)cc1)C1CC1 + methane (C) → Cc1ccc(Cl)cc1 + N#CC=CC1CC1: 28
N#CC=C(c1ccc(Cl)cc1)C1CC1 + hydrogen bromide (Br) → N#CC(Br)C(c1ccc(Cl)cc1)C1CC1: -31
N#CC=C(c1ccc(Cl)cc1)C1CC1 + water (O) → N#CCC(O)(c1ccc(Cl)cc1)C1CC1: -34
N#CC=C(c1ccc(Cl)cc1)C1CC1 + 1,3-butadiene (C=CC=C) → N#CC1CC=CCC1(c1ccc(Cl)cc1)C1CC1: -143
N#CC=C(c1ccc(Cl)cc1)C1CC1 + chlorine (ClCl) → N#CC=C(c1ccc(Cl)c(Cl)c1)C1CC1 + hydrogen chloride (Cl): -113
N#CC=C(c1ccc(Cl)cc1)C1CC1 + chlorine (ClCl) → N#CC=C(c1ccc(Cl)cc1)C1(Cl)CC1 + hydrogen chloride (Cl): -117
N#CC=C(c1ccc(Cl)cc1)C1CC1 + hydrogen ([H][H]) → CC(C)C(=CC#N)c1ccc(Cl)cc1: -150